Bond strengths (calculated, gas phase, 298.15 K, machine-learned potential, ±0.5 kcal/mol)

**C1CC2CNCC2CS1**

bond	radicals formed	bond dissociation enthalpy (kcal/mol)
C-H	[CH]1NCC2CCSCC12 + [H] (hydrogen atom)	90.7
C-H	[CH]1NCC2CSCCC12 + [H] (hydrogen atom)	91.1
N-H	C1CC2C[N]CC2CS1 + [H] (hydrogen atom)	91.6
C-H	[CH]1CC2CNCC2CS1 + [H] (hydrogen atom)	92.5
C-H	[CH]1SCCC2CNCC12 + [H] (hydrogen atom)	93.2
C-H	C1CC2CNC[C]2CS1 + [H] (hydrogen atom)	94.4
C-H	C1C[C]2CNCC2CS1 + [H] (hydrogen atom)	95.2
C-H	[CH]1CSCC2CNCC12 + [H] (hydrogen atom)	98.4

**C1CC2CNCC2N1**

bond	radicals formed	bond dissociation enthalpy (kcal/mol)
C-H	[CH]1NCC2NCCC12 + [H] (hydrogen atom)	90.9
C-H	[CH]1NCC2CCNC12 + [H] (hydrogen atom)	91.2
C-H	[CH]1CC2CNCC2N1 + [H] (hydrogen atom)	91.6
N-H	C1CC2CNCC2[N]1 + [H] (hydrogen atom)	92.6
N-H	C1CC2C[N]CC2N1 + [H] (hydrogen atom)	93.2
C-H	C1CC2CNC[C]2N1 + [H] (hydrogen atom)	93.4
C-H	[CH]1CNC2CNCC12 + [H] (hydrogen atom)	98.5
C-H	C1C[C]2CNCC2N1 + [H] (hydrogen atom)	99.3